Proton affinities of C=CCc1c[nH]c(=O)nc1N, computed (isolated molecules, 298.15 K, machine-learned potential, ±2 kJ/mol)

| ion formed | atom | proton affinity (kJ/mol) |
| --- | --- | --- |
| C=CCc1c[nH]c(=O)[nH+]c1N | N | 967.7 |
| C=CCc1c[nH]c(=O)nc1[NH3+] | N | 846.5 |